Bonds broken and formed, computed (gas phase, 298.15 K, bond dissociation enthalpies in kcal/mol, machine-learned potential, ±0.6 kcal/mol):

COC(=O)c1cccc(C(F)(F)F)c1 + C -> CC(=O)c1cccc(C(F)(F)F)c1 + CO: ΔH 15.6 kcal/mol
  broken: C-O in COC(=O)c1cccc(C(F)(F)F)c1 101.4, C-H in C 104.7
  formed: C-C in CC(=O)c1cccc(C(F)(F)F)c1 85.8, O-H in CO 104.7